# Conformers of C#C[C@]12N[C@H]1[C@H](CO)C[C@@H]2C(C)=O, computed (isolated molecules, atoms numbered as in the SMILES, hydrogens last, from a machine-learned potential, ±0.4 kJ/mol)

conformer	shape	ΔE (kJ/mol)
1	C5-C6-C7-O8 65°; C6-C7-O8-H20 -172°; C9-C10-C11-C12 151°	0.00
2	C5-C6-C7-O8 178°; C6-C7-O8-H20 157°; C9-C10-C11-C12 149°	3.10
3	C5-C6-C7-O8 -163°; C6-C7-O8-H20 84°; C9-C10-C11-C12 167°; hydrogen bond O8-H···O13 2.16 Å	6.26
4	C5-C6-C7-O8 63°; C6-C7-O8-H20 68°; C9-C10-C11-C12 151°	12.31
5	C5-C6-C7-O8 64°; C6-C7-O8-H20 65°; C9-C10-C11-C12 -64°	13.37